## Heats of reaction (calculated, isolated molecules, 298.15 K, machine-learned potential, ±0.03 eV)

reaction                                                                                  type                                           ΔH (eV)  ΔG (eV)
C=COC(C=CC#N)CC(=O)O + hydrogen bromide, Br = CC(Br)OC(C=CC#N)CC(=O)O                     addition of hydrogen bromide to the C=C bond   -0.854   -0.392
C=COC(C=CC#N)CC(=O)O + hydrogen, [H][H] = C=COC(CCC#N)CC(=O)O                             hydrogenation of the C=C bond                  -1.225   -0.842
C=COC(C=CC#N)CC(=O)O + chlorine, ClCl = C=COC(Cl)(C=CC#N)CC(=O)O + hydrogen chloride, Cl  chlorination of a saturated carbon             -1.211   -1.196
C=COC(C=CC#N)CC(=O)O + hydrogen chloride, Cl = C=COC(CC(=O)O)C(Cl)CC#N                    addition of hydrogen chloride to the C=C bond  -0.570   -0.100
C=COC(C=CC#N)CC(=O)O + bromine, BrBr = N#CC=CC(CC(=O)O)OC(Br)CBr                          addition of bromine to the C=C bond            -1.223   -0.724
C=COC(C=CC#N)CC(=O)O + methylamine, CN = C=COC(C=CC#N)CC(=O)NC + water, O                 condensation of the acid with methylamine      -0.328   -0.303
C=COC(C=CC#N)CC(=O)O + water, O = C=COC(CC(=O)O)C(O)CC#N                                  addition of water to the C=C bond              -0.499   -0.032
C=COC(C=CC#N)CC(=O)O + 1,3-butadiene, C=CC=C = N#CC=CC(CC(=O)O)OC1CC=CCC1                 Diels-Alder reaction with 1,3-butadiene        -1.709   -1.068
C=COC(C=CC#N)CN + chlorine, ClCl = C=COC(Cl)(C=CC#N)CN + hydrogen chloride, Cl            chlorination of a saturated carbon             -1.309   -1.300
C=COC(C=CC#N)CN + water, O = C=COC(CN)C(O)CC#N                                            addition of water to the C=C bond              -0.461   0.013
C=COC(C=CC#N)CN + water, O = N#CC=CC(CN)OCCO                                              addition of water to the C=C bond              -0.265   0.210
C=COC(C=CC#N)CN + hydrogen, [H][H] = CCOC(C=CC#N)CN                                       hydrogenation of the C=C bond                  -1.188   -0.842
C=COC(C=CC#N)CN + hydrogen, [H][H] = C=COC(CN)CCC#N                                       hydrogenation of the C=C bond                  -1.261   -0.885
C=COC(C=CC#N)CN + water, O = C=COC(C=CC(N)=O)CN                                           addition of water to the C≡N bond              -0.751   -0.317
C=COC(C=CC#N)CN + hydrogen chloride, Cl = C=COC(CN)C(Cl)CC#N                              addition of hydrogen chloride to the C=C bond  -0.531   -0.086
C=COC(C=CC#N)CN + hydrogen bromide, Br = CC(Br)OC(C=CC#N)CN                               addition of hydrogen bromide to the C=C bond   -0.777   -0.333
C=COC(C=CC#N)[Si](C)(C)C + methane, C = hydrogen cyanide, C#N + C=COC(C=CC)[Si](C)(C)C    exchange of groups with methane                0.490    0.443
C=COC(C=CC#N)[Si](C)(C)C + bromine, BrBr = C=COC(C(Br)C(Br)C#N)[Si](C)(C)C                addition of bromine to the C=C bond            -0.727   -0.233
C=COC(C=CC#N)[Si](C)(C)C + methane, C = acrylonitrile, C=CC#N + C=COC(C)[Si](C)(C)C       exchange of groups with methane                0.378    0.270
C=COC(C=CC#N)[Si](C)(C)C + water, O = C=COC(CC(O)C#N)[Si](C)(C)C                          addition of water to the C=C bond              -0.094   0.381
C=COC(C=CC#N)[Si](C)(C)C + hydrogen, [H][H] = CCOC(C=CC#N)[Si](C)(C)C                     hydrogenation of the C=C bond                  -1.181   -0.839
C=COC(C=CC#N)[Si](C)(C)C + hydrogen chloride, Cl = C=COC(CC(Cl)C#N)[Si](C)(C)C            addition of hydrogen chloride to the C=C bond  -0.250   0.182
C=COC(C=CC#N)[Si](C)(C)C + hydrogen chloride, Cl = C[Si](C)(C)C(C=CC#N)OCCCl              addition of hydrogen chloride to the C=C bond  -0.444   0.002
C=COC(C=CC#N)[Si](C)(C)C + water, O = C[Si](C)(C)C(C=CC#N)OCCO                            addition of water to the C=C bond              -0.212   0.243